**Calculated geometry (isolated molecules, Å, at the energy minimum)**

28
C11H13ClO3
C -2.3767 -0.5456 -1.2466
O -3.3516 -0.3590 -2.2277
Cl -3.7088 -2.4968 0.1369
O -1.5303 -2.1371 -2.7711
H 2.4185 1.7119 -1.5008
C 1.9094 1.0806 -0.7872
H 1.1169 -0.2539 -2.2496
H -1.8010 0.3791 -1.1116
C -0.2806 -2.0208 -0.7359
H 1.9165 3.0430 2.6932
H 1.4207 0.8131 2.5649
C 0.6246 -0.5101 1.0794
O 2.7453 2.4905 0.8724
H 3.5177 3.6929 2.2797
H -3.1542 -1.0025 -2.9223
C 2.0045 1.3942 0.5719
C 2.8836 2.8140 2.2428
H -0.7331 -2.5304 0.1174
C 1.1794 -0.0196 -1.1940
C 1.3613 0.5950 1.5102
C 0.5214 -0.8345 -0.2651
H 3.3571 1.9992 2.7928
H 0.1320 -1.1295 1.8187
H -3.8247 -0.1585 0.2746
H -2.2849 -0.7880 0.9023
C -1.3941 -1.6304 -1.6796
H 0.3424 -2.7422 -1.2629
C -3.0116 -0.8549 0.0973
SMILES: COc1ccc(CC(=O)[C@@H](O)CCl)cc1

30
C11H15NO3
C 0.3296 0.2785 -0.9756
C 2.3045 -4.2947 -0.3573
C -0.9093 1.8955 1.3500
N -3.2351 2.1000 0.7087
H -1.5638 1.2098 -1.3820
H 3.1416 -4.9580 -0.1695
H 1.8755 -4.5173 -1.3358
H -3.2860 2.9435 1.2667
H 1.5451 -4.4394 0.4131
C 2.5052 -0.6786 -0.5035
H 2.1356 1.4133 -0.6976
H -2.4988 0.8979 2.3352
C -0.5269 1.4987 -1.2034
C -0.5163 2.4369 -0.0203
H -2.1821 0.2956 0.7078
O -0.1803 3.5986 -0.1184
O -0.9597 2.9575 2.2707
C -2.2587 1.2005 1.3114
H -0.1447 1.1685 1.6483
H 0.1531 -3.1100 -0.8236
H 3.5625 -0.5709 -0.3089
O 2.8299 -2.9823 -0.3169
H -0.1801 2.0690 -2.0643
H -0.5902 3.7199 1.8025
C 1.9579 -1.9643 -0.5372
H -1.2531 -1.1432 -1.2040
C 0.6006 -2.1290 -0.7883
H -4.1567 1.6856 0.7180
C 1.6990 0.4223 -0.7220
C -0.1982 -1.0039 -1.0035
SMILES: COc1ccc(CC(=O)[C@@H](O)CN)cc1